Conformers of CCOC(=O)/C=C\c1ccco1 (computed, isolated molecules, atoms numbered as in the SMILES, hydrogens last, from a machine-learned potential, ±0.004 eV):

conformer: shape, ΔE (eV)
- 1: C1-C2-O3-C4 -178°; C2-O3-C4-O5 0°; O3-C4-C6-C7 -179°; C6-C7-C8-C9 -1°, 0.000
- 2: C1-C2-O3-C4 -82°; C2-O3-C4-O5 -1°; O3-C4-C6-C7 -179°; C6-C7-C8-C9 -1°, 0.005
- 3: C1-C2-O3-C4 83°; C2-O3-C4-O5 4°; O3-C4-C6-C7 62°; C6-C7-C8-C9 -171°, 0.161
- 4: C1-C2-O3-C4 -175°; C2-O3-C4-O5 -7°; O3-C4-C6-C7 -53°; C6-C7-C8-C9 166°, 0.163